**Computed isomers (gas phase, 298.15 K)**

C6H10O2S (±0.19 kcal/mol)

isomer                    enthalpy above the lowest of these (kcal/mol)
CSC[C@@H](C=O)[C@H]1CO1   0.0
CSC[C@@H](C=O)[C@@H]1CO1  0.4

C19H19NO4 (±0.3 kcal/mol)

isomer                                              enthalpy above the lowest of these (kcal/mol)
C=C(OC)O/N=C/[C@H]1C[C@@H](OC(=O)c2ccc3ccccc3c2)C1  0.0
C=C(OC)O/N=C\[C@H]1C[C@@H](OC(=O)c2ccc3ccccc3c2)C1  1.1
C=C(OC)O/N=C\[C@H]1C[C@H](OC(=O)c2ccc3ccccc3c2)C1   1.6
C=C(OC)O/N=C/[C@H]1C[C@H](OC(=O)c2ccc3ccccc3c2)C1   1.7

C3H5NO3 (±0.17 kcal/mol)

isomer         enthalpy above the lowest of these (kcal/mol)
CC(=O)O/C=N\O  0.0
CC(=O)O/C=N/O  1.5

C15H14N2O4 (±0.9 kcal/mol)

isomer                                       enthalpy above the lowest of these (kcal/mol)
O=Cc1nc2c([nH]1)C[C@@H](OC(=O)c1ccccc1)OCC2  0.0
COC(=O)c1ccc(O)c(CC(=O)c2ccncn2)c1C          0.9
CO[C@@H]1COc2ccc(C(=O)Nc3ccc(O)cn3)cc21      11.6

C12H13ClF2O2 (±0.3 kcal/mol)

isomer                                                 enthalpy above the lowest of these (kcal/mol)
C#C[C@@H]1[C@@H](C(=O)O)CC[C@]2(Cl)CC[C@]2(F)[C@@H]1F  0.0
C#C[C@@H]1[C@@H](C(=O)O)CC[C@]2(Cl)CC[C@]2(F)[C@H]1F   1.4
C#C[C@H]1[C@@H](C(=O)O)CC[C@@]2(Cl)CC[C@@]2(F)[C@H]1F  2.6
C#C[C@@H]1[C@H](C(=O)O)CC[C@]2(Cl)CC[C@@]2(F)[C@H]1F   3.8

C8H12O (±0.19 kcal/mol)

isomer           enthalpy above the lowest of these (kcal/mol)
CC#C/C=C(\C)CCO  0.0
CC#C/C=C(/C)CCO  0.1

C15H29NO3S2 (±0.3 kcal/mol)

isomer                                                      enthalpy above the lowest of these (kcal/mol)
CC[C@@H]1C[C@@](SC)(S(N)(=O)=O)C[C@H]2CCCC[C@H]2[C@@H]1CO   0.0
CC[C@@H]1C[C@@](SC)(S(N)(=O)=O)C[C@H]2CCCC[C@@H]2[C@H]1CO   0.8
CC[C@@H]1C[C@@](SC)(S(N)(=O)=O)C[C@H]2CCCC[C@H]2[C@H]1CO    1.7
CC[C@@H]1C[C@@](SC)(S(N)(=O)=O)C[C@@H]2CCCC[C@H]2[C@@H]1CO  3.1

C15H10N6O3 (±0.3 kcal/mol)

isomer                               enthalpy above the lowest of these (kcal/mol)
OCOc1onnc1/C=N/c1ccc2cnc3cnccc3c2n1  0.0
OCOc1onnc1/C=N\c1ccc2cnc3cnccc3c2n1  6.1